Geometry, calculated (gas phase, Å, at the energy minimum)

23
C10H11NO
C 0.754 -1.436 0.791
H 0.083 -2.665 2.400
C 0.038 2.447 -1.507
H 1.582 -3.227 1.641
C 2.047 -1.009 0.195
H -0.915 -0.551 1.760
C -1.663 0.463 -0.572
H 0.703 3.220 -1.866
H 1.616 -1.828 2.728
C 0.403 1.681 -0.407
H 0.579 0.377 1.935
H -2.333 -0.301 -0.198
H -1.458 2.815 -3.003
C -2.027 1.226 -1.678
C -1.176 2.220 -2.147
N 3.055 -0.660 -0.252
H 1.353 1.856 0.080
H -2.975 1.047 -2.166
C -0.444 0.680 0.073
H -0.246 -1.617 -0.864
C 1.033 -2.350 1.972
O 0.025 -2.200 -0.146
C -0.033 -0.188 1.230

Structure: C[C@](O)(C#N)Cc1ccccc1

40
C11H21N4O3P
C 2.128 -2.136 1.132
N 3.601 0.250 0.479
H -5.163 -1.751 1.381
H 4.352 -1.114 -0.911
H 1.862 -3.157 0.880
C 3.787 1.617 0.935
C -2.850 1.591 -0.436
H -1.503 -1.807 -0.064
C 2.236 -0.016 0.129
P -3.813 -1.073 -0.525
C -3.307 0.424 0.432
N 1.814 0.645 -1.097
H -2.302 3.732 -0.188
H 3.142 -2.099 1.528
C 0.494 0.908 -1.247
H 1.435 -1.755 1.886
H 4.800 1.727 1.317
N -0.407 1.045 -0.316
C -2.785 2.896 0.347
H 3.089 1.832 1.742
N -1.338 1.411 -2.350
H -2.349 -2.860 -1.219
H -2.526 0.180 1.155
O 0.044 1.102 -2.487
C -4.258 -2.130 0.910
H -3.457 -2.162 1.651
H 2.261 0.315 -1.938
H -4.181 0.748 0.999
H 4.512 0.587 -1.422
H -1.716 -1.309 -1.756
H 3.633 2.352 0.135
O -3.236 3.042 1.453
C -2.182 -1.825 -0.919
C 4.548 -0.102 -0.565
H 5.555 -0.065 -0.155
H 1.598 0.369 0.927
C -1.519 1.350 -1.062
H -4.458 -3.143 0.562
H -3.556 1.767 -1.255
O 2.017 -1.385 -0.067

Structure: CO[C@H](Nc1nc([C@H](C=O)CP(C)C)no1)N(C)C

23
C7H13FO2
H -0.760 2.315 -2.144
H 0.413 -2.015 -1.376
H 1.401 2.645 -1.260
H 2.125 -2.105 -0.897
C 1.270 -1.447 -1.013
O 1.013 -0.901 0.271
H 0.758 0.950 2.012
C -1.649 -1.823 0.781
C 0.038 1.136 -0.605
O -1.284 -0.733 -0.049
H 2.182 1.271 -0.461
H -0.795 -2.468 0.987
C -0.899 1.462 -1.494
H 1.325 2.472 0.489
H -2.398 -2.383 0.230
H 1.504 -0.665 -1.738
H -0.157 -0.508 2.428
C -0.133 0.370 1.787
F -1.246 1.141 2.045
C -0.120 -0.056 0.321
C 1.308 1.922 -0.453
H -1.812 0.895 -1.579
H -2.085 -1.477 1.719

Structure: C=C(C)C(CF)(OC)OC

33
C11H12ClN7O2
H 2.511 -4.786 -5.627
C 0.230 -0.608 0.233
N 1.818 -2.884 -3.150
Cl 3.965 0.477 -0.497
H -4.063 2.513 2.388
C 2.385 0.350 0.183
C -3.343 2.428 1.560
C 1.098 -2.255 -2.097
N 3.111 -2.581 -3.424
H -0.553 -1.273 -0.089
C -1.309 0.242 2.008
O -2.084 -0.665 1.796
N 2.136 1.138 1.204
C -1.632 1.416 2.900
O -0.047 -2.547 -1.878
H -1.960 4.611 1.982
H -0.748 1.678 3.476
H -3.541 3.224 0.845
H -3.504 1.471 1.068
H -2.450 1.137 3.576
C 2.423 -4.098 -4.808
N 0.933 1.105 1.778
H 0.350 -4.206 -3.941
N 3.476 -3.312 -4.423
C -1.732 3.804 2.676
C 1.469 -0.569 -0.371
C 0.022 0.263 1.305
H -2.352 3.936 3.575
H 2.820 -1.236 -1.785
N -1.970 2.529 2.024
H -0.684 3.878 2.958
C 1.355 -3.834 -4.001
N 1.872 -1.347 -1.445

Structure: CN(C)CC(=O)c1cc(NC(=O)n2ccnn2)c(Cl)nn1

37
C11H15N5O5S
C -1.719 0.950 0.840
C 3.124 -0.268 1.619
O 0.731 -2.353 0.018
H -0.241 1.179 -1.250
C 4.248 -0.695 2.516
O -1.542 2.124 0.615
C -2.908 0.690 -1.992
S 5.771 -1.975 3.763
H -2.744 0.940 3.878
N 5.959 -0.327 3.834
C 1.261 -1.297 0.296
H -2.866 -0.847 -3.447
C -0.905 0.050 -3.452
O -2.149 0.474 2.010
H -2.433 1.639 -1.736
C -2.421 0.143 -3.322
H -0.665 -0.452 -4.391
H -0.624 -1.676 -2.163
H 0.848 -0.813 -2.567
H 2.657 -2.245 1.444
C -0.203 -0.682 -2.309
N 2.393 -1.316 1.151
N 5.056 0.237 3.103
H -3.983 0.859 -2.031
N 0.887 -0.080 -0.132
H -0.487 1.059 -3.526
O -2.713 -0.273 -0.954
H -1.523 2.056 3.201
C -0.265 0.116 -1.006
N 4.500 -1.965 2.771
O 2.932 0.904 1.368
H -3.202 2.147 2.643
H 1.418 0.712 0.204
H -1.426 -1.111 0.320
C -2.420 1.479 2.996
C -1.532 -0.157 -0.191
H -2.813 0.775 -4.122

Structure: COC(=O)[C@H]1OCCCC[C@@H]1NC(=O)NC(=O)c1nnsn1

25
C7H14N2OS
C -1.900 -0.022 -0.142
S 2.306 1.854 0.753
C -0.426 -3.401 0.518
N -1.050 -1.099 0.073
H 1.920 -0.380 1.565
H 1.357 2.396 -1.814
H 0.266 3.009 0.767
H -0.077 -0.947 -0.135
H -2.113 2.006 -0.668
C 0.511 1.946 0.637
H 0.569 -2.982 0.652
H -0.072 1.777 -2.660
N -0.027 1.404 -0.609
H -2.948 -0.231 0.000
H -0.442 -3.977 -0.406
O -2.667 -2.569 0.672
H 0.074 1.389 1.464
H -0.198 3.242 -1.662
C 0.280 2.256 -1.750
C 2.492 0.064 0.751
H -0.658 -4.071 1.340
H 3.548 -0.150 0.903
C -1.496 -2.341 0.442
H 2.180 -0.352 -0.204
C -1.431 1.179 -0.490

Structure: CSCN(C)/C=C\NC(C)=O